Computed bond dissociation enthalpies (gas phase, 298.15 K, machine-learned potential, ±0.5 kcal/mol)

c1cc2n[nH]cc2cn1:

bond: radicals formed | bond dissociation enthalpy (kcal/mol)
C-H: [c]1[nH]nc2ccncc12 + [H] | 120.2
C-H: [c]1cncc2c[nH]nc12 + [H] | 114.7
C-H: [c]1cc2n[nH]cc2cn1 + [H] | 109.1
C-H: [c]1nccc2n[nH]cc12 + [H] | 105.1
N-H: C1=c2cnccc2=N[N]1 + [H] | 96.5

CC(C)CC(=O)NCF:

N-H: CC(C)CC(=O)[N]CF + [H] | 108.7
C-F: [CH2]NC(=O)CC(C)C + [F] | 108.2
C-H: [CH2]C(C)CC(=O)NCF + [H] | 102.3
C-N: CC(C)CC([NH])=O + [CH2]F | 100.0
C-H: CC(C)CC(=O)N[CH]F + [H] | 97.8
C-H: C[C](C)CC(=O)NCF + [H] | 95.8
C-H: CC(C)[CH]C(=O)NCF + [H] | 94.7
C-N: CC(C)C[C]=O + [NH]CF | 94.6
C-C: [CH3] + C[CH]CC(=O)NCF | 88.3
C-C: [CH2]C(C)C + O=[C]NCF | 88.0
C-C: C[CH]C + [CH2]C(=O)NCF | 83.9